**Conformers of c1ncc(OC[C@H]2CCC[C@H]3CCCC[C@H]3CC2)[nH]1 (computed, gas phase, atoms numbered as in the SMILES, hydrogens last, ±0.1 kcal/mol)**

conformer	shape	energy above the lowest (kcal/mol)
1	C3-C4-O5-C6 0°; C4-O5-C6-C7 178°; O5-C6-C7-C8 171°; C10 on C11 equatorial; C17 on C16 axial	0.00
2	C3-C4-O5-C6 -3°; C4-O5-C6-C7 -180°; O5-C6-C7-C8 62°; C10 on C11 equatorial; C17 on C16 axial	0.03
3	C3-C4-O5-C6 0°; C4-O5-C6-C7 180°; O5-C6-C7-C8 -64°; C10 on C11 equatorial; C17 on C16 axial	0.20
4	C3-C4-O5-C6 105°; C4-O5-C6-C7 -64°; O5-C6-C7-C8 176°; C10 on C11 equatorial; C17 on C16 axial	1.82
5	C3-C4-O5-C6 3°; C4-O5-C6-C7 -107°; O5-C6-C7-C8 -62°; C10 on C11 equatorial; C17 on C16 axial	2.07